# Vibrations of C=C(/C=C/c1ccc(F)cc1)c1ccccc1, C16H13F (computed, gas phase, harmonic)

Harmonic vibrations (cm^-1): 16, 33, 48, 70, 120, 146, 176, 209, 226, 288, 368, 378, 394, 412, 420, 439, 511, 517, 562, 601, 613, 638, 647, 704, 714, 733, 758, 784, 805, 825, 842, 864, 874, 885, 910, 938, 956, 975, 989, 991, 996, 1007, 1018, 1032, 1049, 1098, 1114, 1144, 1173, 1178, 1198, 1229, 1270, 1286, 1309, 1323, 1328, 1349, 1351, 1372, 1438, 1450, 1478, 1533, 1551, 1622, 1633, 1642, 1655, 1657, 1682, 3146, 3153, 3163, 3178, 3183, 3183, 3191, 3195, 3198, 3208, 3215, 3219, 3242
Zero-point energy: 6.510 eV
Entropy at 298.15 K (vibrations below 60 cm^-1 counted as 60): 502.2 J/(mol K)
Rotational constants (GHz): 1.146, 0.189, 0.168